Calculated geometry (isolated molecules, Å, at the energy minimum)

48
C16H28N2O2
O 0.2797 -3.9873 -0.9067
C -0.4373 -2.6368 -2.8258
C -0.1030 3.1428 -0.5643
H -0.6884 2.7873 1.4962
H -0.0482 -5.3747 1.8497
H -0.8013 -2.7727 -3.8480
H -1.8534 -1.0323 -2.7374
C -0.7325 -1.5931 0.3956
C 0.1019 4.7996 1.3614
H 0.1455 5.5791 0.5948
C 1.5170 4.4991 1.8448
N 0.4730 0.7495 -0.2698
H -1.3947 -4.9396 -0.1900
H -2.2666 -2.3833 -1.6941
H -0.4630 5.2210 2.1960
H 2.9349 1.7463 0.3521
C -0.6647 3.6140 0.7774
C -1.4406 -1.7749 -2.0604
H -1.1312 -0.8774 1.1243
N -0.8716 -1.0334 -0.9432
H 0.5049 -2.0935 -2.8973
H 0.2767 4.0117 -1.1079
H -1.1348 -4.5997 -2.2765
H 2.4487 4.3445 -0.1061
O -0.1648 0.5340 -2.4381
H -0.8889 2.7202 -1.1899
H 3.4491 3.8307 1.2304
C 2.0519 2.3343 0.6045
H 0.5411 -4.5465 -2.8310
H 0.3276 -1.7467 0.6271
H -0.9351 -2.7081 2.7947
C 2.4309 3.7969 0.8402
H 1.4970 2.0632 -1.4553
H -2.0793 -4.0037 2.4122
H 1.6818 1.9284 1.5526
C -0.1936 0.1119 -1.2879
C -1.2259 -3.4398 2.0429
C -0.1130 -4.3535 1.4841
C -0.2076 -4.0163 -2.2421
H -2.5123 -2.8080 0.3165
H 0.2406 0.5110 0.6771
H -1.7035 3.9173 0.6380
C 1.0060 2.0894 -0.4836
H 1.4634 3.8751 2.7427
C -0.6946 -4.1431 0.0837
C -1.4685 -2.8963 0.6130
H 0.8671 -3.8852 1.5493
H 1.9796 5.4389 2.1538

Structure: O=C(NC1CCCCCC1)N1CCCO[C@H]2CC[C@H]2C1

48
C16H28N2O2
O 2.2907 -2.9545 -1.0199
C 2.3137 -2.9387 0.3755
H -0.1134 -1.2466 2.3226
C -0.1177 -3.2209 -1.6378
H -0.6430 -4.0383 0.3026
H -0.4640 2.6465 1.6530
H 1.9725 -3.9043 0.7745
H -0.6782 1.0734 -1.7642
C -0.8199 4.7458 -0.0252
H -1.9810 4.6118 1.7744
H 2.5734 -2.5878 2.9545
C 3.6357 -2.5357 1.0355
H -1.7003 5.2123 -1.9334
H 0.1703 4.4191 0.3034
C -1.3403 -0.8474 0.0092
N -0.7316 -1.9840 0.4773
H -0.8531 5.8214 0.1559
C -0.9090 -3.1853 -0.3253
C -0.7226 1.9673 -1.1428
H 1.2927 -4.7551 -1.0793
H 4.1303 -1.7802 0.4270
C 2.7942 -1.8792 2.1557
H -0.1107 -2.2238 -2.0788
H -1.1696 2.9679 -2.9976
H -0.6717 -3.8591 -2.3319
H 1.7235 -0.8844 0.5477
C -1.3822 3.0963 -1.9357
O -2.1252 -0.8805 -0.9305
H -2.5464 1.4232 -0.1921
N -1.0528 0.3233 0.6762
H -0.0164 4.7575 -2.0099
H 4.3402 -3.3213 1.2954
H -1.9680 -3.2611 -0.5617
H 3.1572 -0.9522 2.5905
C 0.1954 -1.9941 1.5903
C -0.9663 4.5109 -1.5308
H -0.1817 0.3698 1.1756
C -1.8627 4.0462 0.8487
C 1.6267 -1.7936 1.1478
C -1.5120 1.5877 0.1127
H 0.1074 -2.9621 2.0913
H 1.6318 -3.9558 -2.6171
C 1.2951 -3.7858 -1.5954
H 0.3062 2.2280 -0.8715
H -2.8405 4.0553 0.3591
H -2.4655 2.9884 -1.8379
H -2.1336 2.2606 2.0289
C -1.4775 2.6192 1.2336

Structure: O=C(NC1CCCCCC1)N1CCCO[C@H]2CC[C@@H]2C1

24
C9H10ClNO3
C -0.5759 0.6098 -0.1861
C 1.5594 -0.5014 -2.0438
H -0.9657 0.7517 -2.2798
O -1.9353 -2.0819 3.7058
H -2.1095 -2.0341 1.3250
H 0.0671 1.1702 3.1165
C -0.3045 0.6974 2.2215
O -0.8095 -0.4678 4.6109
O 2.8892 -0.5641 -2.4179
H 1.3684 -1.0197 -1.1054
N -1.2790 -1.0526 3.6457
H -1.6926 -1.0623 -0.9314
C -1.5442 -1.1237 1.2036
H -0.4689 2.2606 -1.5311
H 3.1727 -1.4815 -2.4050
C -0.2875 1.1854 -1.5464
C -1.3077 -0.5702 -0.0485
C -1.0352 -0.4774 2.3178
C -0.0798 1.2326 0.9620
H 0.4844 2.1515 0.8699
H 1.8446 1.4303 -1.2853
C 1.1574 0.9520 -1.9866
H 1.3310 1.3892 -2.9697
Cl 0.5212 -1.3940 -3.2416

Structure: O=[N+]([O-])c1ccc(CC[C@H](O)Cl)cc1

21
C6H12N2O
H -0.7573 -0.6552 1.9848
O 0.6355 -3.1904 -1.8029
C -0.8636 1.8207 2.0028
H 0.6960 -2.2157 0.4826
H -0.2743 -2.5026 -4.0137
N -0.2896 1.0570 0.9095
H 0.9554 -0.2796 1.9836
H 1.6469 1.8868 1.1809
H -0.8570 -0.9666 -3.4706
C 0.8863 1.7430 0.3979
C 0.0520 -0.2840 1.3498
H 1.3330 1.1693 -0.4107
C 0.2432 -1.2621 0.2344
N -0.3378 -1.8044 -3.2967
H -1.1254 2.8168 1.6502
H -1.7684 1.3325 2.3601
H -0.1671 1.9291 2.8490
C 0.0990 -2.1245 -2.0463
C -0.1218 -1.0619 -1.0312
H 0.5999 2.7205 0.0137
H -0.5845 -0.1287 -1.3274

Structure: CN(C)C/C=C/C(N)=O

21
C6H12N2O
C -0.9251 -1.8124 0.0684
H -1.9867 -1.9514 0.2619
H 0.8053 0.7344 -1.2055
H -0.3862 -1.9152 1.0076
C 0.7179 -0.2532 -0.7504
H -0.7516 2.8827 1.0392
H -2.5215 -0.4658 -1.5132
H -0.7134 1.1966 0.5496
C 1.6438 0.6050 1.4594
H -1.1549 -1.0412 -2.4890
N -0.7050 -0.4851 -0.4857
H 1.0930 -0.9875 -1.4781
H 2.3359 0.4539 2.2766
C 1.5651 -0.3170 0.4930
H 2.1954 -1.1917 0.5988
C 0.9447 1.9205 1.5432
O 1.4561 2.8405 2.1616
N -0.2460 2.0258 0.9043
H -1.3149 0.6851 -2.1055
C -1.4621 -0.3216 -1.7166
H -0.5899 -2.6025 -0.6195

Structure: CN(C)C/C=C\C(N)=O

19
C7H5BrClN3OS
C 0.3829 0.0534 -1.5068
Br -1.6667 2.1922 -1.2321
C -1.3517 -0.3749 1.6093
C 0.4253 1.0811 1.3410
H 0.4889 -2.4590 0.6212
N 0.2140 1.5559 -3.1473
H 0.8739 -2.4797 -1.1146
H 1.9608 -1.6610 0.0197
H -2.2740 0.3756 3.4550
N 0.1232 -0.6783 -0.3759
H -2.0031 -1.1966 1.3554
Cl 1.8133 1.8421 0.7047
C -0.2805 1.2270 -1.9938
C -0.2350 0.0046 0.8090
S -0.3216 1.6616 2.7705
N 1.2752 -0.3007 -2.3932
C -1.5119 0.4278 2.6967
C 0.9168 -1.8928 -0.2013
O 1.1700 0.6218 -3.4177

Structure: CN(c1ccsc1Cl)c1nonc1Br